Calculated positions (Å), relaxed molecules. Atoms in no particular order

16
C3H8N2OS2
C -0.039 -0.257 -0.431
N 0.725 0.522 0.363
H 0.324 0.794 1.247
H -0.985 -2.441 -1.430
O 0.235 -0.498 -1.596
S -1.531 -2.556 -0.213
H -2.131 -0.221 -0.201
H -0.768 -1.303 2.120
C 1.852 1.218 -0.193
H -2.254 -0.639 2.023
H 0.878 1.976 -2.186
N -1.314 -0.586 1.659
H 2.411 0.530 -0.817
H 2.485 1.574 0.613
C -1.308 -0.795 0.227
S 1.423 2.681 -1.187

Bonds of each atom but hydrogen, with their lengths:
C1: N2 1.349, O5 1.221, C15 1.527
N2: C1 1.349, H3 1.008, C9 1.437
O5: C1 1.221
S6: H4 1.339, C15 1.829
C9: N2 1.437, H13 1.084, H14 1.085, S16 1.820
N12: H8 1.012, H10 1.009, C15 1.447
C15: C1 1.527, S6 1.829, H7 1.091, N12 1.447
S16: C9 1.820, H11 1.339

Double bond: C1=O5

SMILES: N[C@H](S)C(=O)NCS

Atoms in the order of the SMILES: N12, C15, S6, C1, O5, N2, C9, S16

30
C11H15NO3
H 1.205 -0.694 1.560
C 2.590 -0.522 -0.052
C -0.459 1.227 -1.802
O 2.430 -0.335 -1.239
C -1.792 0.164 0.042
C 1.237 2.102 -0.481
H -3.664 -2.229 0.678
H 2.284 0.679 1.666
C -1.953 -0.842 1.207
O 2.186 2.783 -0.182
H 0.713 2.884 -2.359
N 0.495 2.218 -1.637
C 1.667 0.103 0.973
C 0.607 0.998 0.354
C -0.418 0.331 -0.574
H 4.423 -0.711 1.006
H 4.228 -1.860 -0.336
H -2.184 1.140 0.344
C 3.720 -1.359 0.481
C -3.347 -1.190 0.640
C -2.880 -0.622 -0.719
H -4.119 -0.565 1.085
H -0.056 -0.641 -0.915
H -1.265 -1.679 1.081
H -2.425 -1.398 -1.336
H 0.078 1.506 1.165
H -3.582 -0.060 -1.325
H -1.883 -0.469 2.227
H 3.352 -2.089 1.202
O -1.188 1.126 -2.756

Bonds of each atom but hydrogen, with their lengths:
C2: O4 1.212, C13 1.514, C19 1.504
C3: N12 1.385, C15 1.521, O30 1.205
O4: C2 1.212
C5: C9 1.548, C15 1.515, H18 1.094, C21 1.543
C6: O10 1.206, N12 1.379, C14 1.521
C9: C5 1.548, C20 1.545, H24 1.091, H28 1.088
O10: C6 1.206
N12: C3 1.385, C6 1.379, H11 1.006
C13: H1 1.092, C2 1.514, H8 1.092, C14 1.519
C14: C6 1.521, C13 1.519, C15 1.535, H26 1.093
C15: C3 1.521, C5 1.515, C14 1.535, H23 1.092
C19: C2 1.504, H16 1.091, H17 1.085, H29 1.090
C20: H7 1.087, C9 1.545, C21 1.545, H22 1.088
C21: C5 1.543, C20 1.545, H25 1.091, H27 1.084
O30: C3 1.205

Double bonds: C2=O4, C3=O30, C6=O10

SMILES: CC(=O)C[C@H]1C(=O)NC(=O)[C@@H]1C1CCC1

Atoms in the order of the SMILES: C19, C2, O4, C13, C14, C6, O10, N12, C3, O30, C15, C5, C21, C20, C9

23
C8H12O3
C -1.114 2.661 0.430
C 0.072 0.387 0.260
H 3.466 -3.921 1.215
C -1.009 1.202 0.818
H -1.192 1.482 -1.984
O 2.174 -2.386 1.035
H -1.391 3.364 1.201
O -2.618 -0.006 -1.730
O 2.182 -1.178 -0.860
H 0.451 0.633 -0.727
H 4.104 -2.535 0.286
H 0.338 -0.961 1.878
C 3.237 -3.163 0.475
C -2.137 1.699 -0.073
H 2.920 -3.618 -0.459
H -2.013 -0.591 -1.269
H -1.298 0.951 1.828
C 1.731 -1.398 0.238
C 0.641 -0.647 0.889
H -3.105 1.718 0.409
H -2.882 1.958 -2.053
C -2.172 1.323 -1.526
H -0.382 3.023 -0.278

Bonds of each atom but hydrogen, with their lengths:
C1: C4 1.513, H7 1.080, C14 1.492, H23 1.081
C2: C4 1.464, H10 1.086, C19 1.337
C4: C1 1.513, C2 1.464, C14 1.521, H17 1.080
O6: C13 1.431, C18 1.344
O8: H16 0.960, C22 1.417
O9: C18 1.207
C13: H3 1.084, O6 1.431, H11 1.087, H15 1.086
C14: C1 1.492, C4 1.521, H20 1.082, C22 1.501
C18: O6 1.344, O9 1.207, C19 1.475
C19: C2 1.337, H12 1.081, C18 1.475
C22: H5 1.093, O8 1.417, C14 1.501, H21 1.089

Double bonds: C2=C19, O9=C18

SMILES: COC(=O)/C=C/[C@H]1C[C@H]1CO

Atoms in the order of the SMILES: C13, O6, C18, O9, C19, C2, C4, C1, C14, C22, O8

26
C10H13NO2
C -0.106 0.160 -1.919
C -1.308 -0.634 -2.344
C 0.028 -0.404 1.821
H 3.169 0.742 1.334
H -1.417 -1.496 -1.688
H -0.640 -0.754 2.594
O -0.004 0.915 -4.010
C 0.390 0.100 -0.529
H 1.669 -0.442 5.306
C 1.327 -0.008 2.114
C 2.160 0.446 1.087
H -2.486 1.042 -3.030
C -2.583 0.209 -2.336
H 0.576 1.521 -4.475
C 1.698 0.501 -0.211
N 0.540 0.936 -2.714
H 0.735 -1.518 4.243
C 1.058 -0.488 4.411
H -1.439 -0.661 0.297
H 2.345 0.846 -1.004
H 0.183 0.152 4.535
C -0.425 -0.352 0.503
H -3.440 -0.392 -2.637
H -2.783 0.616 -1.345
O 1.879 -0.032 3.354
H -1.129 -1.008 -3.350

Bonds of each atom but hydrogen, with their lengths:
C1: C2 1.502, C8 1.477, N16 1.285
C2: C1 1.502, H5 1.089, C13 1.529, H26 1.088
C3: H6 1.080, C10 1.389, C22 1.395
O7: H14 0.959, N16 1.406
C8: C1 1.477, C15 1.405, C22 1.391
C10: C3 1.389, C11 1.398, O25 1.358
C11: H4 1.080, C10 1.398, C15 1.379
C13: C2 1.529, H12 1.089, H23 1.089, H24 1.090
C15: C8 1.405, C11 1.379, H20 1.080
N16: C1 1.285, O7 1.406
C18: H9 1.085, H17 1.092, H21 1.091, O25 1.414
C22: C3 1.395, C8 1.391, H19 1.080
O25: C10 1.358, C18 1.414

Double bond: C1=N16
Aromatic bonds: C3:C10, C3:C22, C8:C15, C8:C22, C10:C11, C11:C15

SMILES: CC/C(=N\O)c1ccc(OC)cc1

Atoms in the order of the SMILES: C13, C2, C1, N16, O7, C8, C15, C11, C10, O25, C18, C3, C22

19
C7H11N
H 1.615 0.092 -2.556
C -2.371 0.837 2.392
H -0.709 0.410 -1.524
H 0.087 1.600 -0.477
H 0.234 -1.927 -1.762
C -0.211 0.546 -0.560
C -3.126 0.699 3.322
H 1.467 -0.257 0.474
H -0.068 -2.153 -0.039
H 2.934 -0.477 -1.537
H -1.052 2.096 1.249
C 1.027 -0.348 -0.523
N -1.155 0.174 0.476
H 2.336 1.173 -1.362
C 2.038 0.143 -1.551
C -1.462 1.084 1.311
H -3.794 0.552 4.135
H 1.548 -2.438 -0.702
C 0.663 -1.806 -0.765

Bonds of each atom but hydrogen, with their lengths:
C2: C7 1.206, C16 1.434
C6: H3 1.094, H4 1.098, C12 1.527, N13 1.450
C7: C2 1.206, H17 1.062
C12: C6 1.527, H8 1.094, C15 1.523, C19 1.522
N13: C6 1.450, C16 1.273
C15: H1 1.092, H10 1.090, C12 1.523, H14 1.089
C16: C2 1.434, H11 1.094, N13 1.273
C19: H5 1.092, H9 1.087, C12 1.522, H18 1.089

Double bond: N13=C16
Triple bond: C2#C7

SMILES: C#C/C=N/CC(C)C

Atoms in the order of the SMILES: C7, C2, C16, N13, C6, C12, C19, C15

21
C7H10ClNO2
C 1.166 1.588 -0.320
H 0.795 1.014 1.584
H -0.555 -3.402 -0.136
H -1.380 0.407 1.420
H 1.108 -2.874 -0.361
C -0.020 -1.645 0.947
O 0.161 -1.308 2.090
C 0.313 -2.989 0.374
N 0.322 1.279 0.732
O -0.547 -0.832 0.009
C 2.474 1.832 -0.215
H -2.843 1.113 -2.323
H 0.637 -3.649 1.169
H 3.086 2.126 -1.048
C -1.729 1.155 -0.550
H 0.698 1.671 -1.291
H -1.953 -0.454 -1.889
H -1.981 2.182 -0.319
C -2.198 0.570 -1.648
Cl 3.295 1.713 1.302
C -0.850 0.506 0.474

Bonds of each atom but hydrogen, with their lengths:
C1: N9 1.384, C11 1.335, H16 1.081
C6: O7 1.205, C8 1.499, O10 1.349
O7: C6 1.205
C8: H3 1.088, H5 1.089, C6 1.499, H13 1.083
N9: C1 1.384, H2 1.010, C21 1.427
O10: C6 1.349, C21 1.449
C11: C1 1.335, H14 1.075, Cl20 1.729
C15: H18 1.082, C19 1.330, C21 1.497
C19: H12 1.080, C15 1.330, H17 1.080
Cl20: C11 1.729
C21: H4 1.089, N9 1.427, O10 1.449, C15 1.497

Double bonds: C1=C11, C6=O7, C15=C19

SMILES: C=C[C@H](N/C=C\Cl)OC(C)=O

Atoms in the order of the SMILES: C19, C15, C21, N9, C1, C11, Cl20, O10, C6, C8, O7